## Electron affinities of radicals (calculated, gas phase, 298.15 K, machine-learned potential, ±0.02 eV)

radical	anion	electron affinity (eV)
[NH]N1CCC(N)CC1	[NH-]N1CCC(N)CC1	0.203
[NH]C1CCN(N)CC1	[NH-]C1CCN(N)CC1	0.995
[NH]C1CCN(F)CC1	[NH-]C1CCN(F)CC1	1.212